Conformers of C#Cc1nc(OCC)ncc1NC(C)=O, calculated (gas phase, atoms numbered as in the SMILES, hydrogens last, machine-learned potential, ±0.1 kcal/mol):

conformer: shape | energy above the lowest (kcal/mol)
- 1: N4-C5-O6-C7 179°; C5-O6-C7-C8 -180°; C10-C11-N12-C13 -3°; C11-N12-C13-C14 -177° | 0.00
- 2: N4-C5-O6-C7 0°; C5-O6-C7-C8 -180°; C10-C11-N12-C13 2°; C11-N12-C13-C14 178° | 0.04
- 3: N4-C5-O6-C7 179°; C5-O6-C7-C8 -81°; C10-C11-N12-C13 -2°; C11-N12-C13-C14 -177° | 0.40
- 4: N4-C5-O6-C7 -2°; C5-O6-C7-C8 -81°; C10-C11-N12-C13 -2°; C11-N12-C13-C14 -177° | 0.51
- 5: N4-C5-O6-C7 0°; C5-O6-C7-C8 180°; C10-C11-N12-C13 0°; C11-N12-C13-C14 0° | 4.96